Conformers, computed (isolated molecules, atoms numbered as in the SMILES, hydrogens last, ±0.004 eV)

**C=C[C@H](OC/C=C/NC(C)=O)C(C)=O**

conformer,shape,energy above the lowest (eV)
1,C1-C2-C3-O4 -129°; C2-C3-O4-C5 67°; C3-O4-C5-C6 67°; O4-C5-C6-C7 -115°; C6-C7-N8-C9 -178°,0.000
2,C1-C2-C3-O4 11°; C2-C3-O4-C5 82°; C3-O4-C5-C6 -171°; O4-C5-C6-C7 -115°; C6-C7-N8-C9 179°,0.016
3,C1-C2-C3-O4 -133°; C2-C3-O4-C5 159°; C3-O4-C5-C6 63°; O4-C5-C6-C7 -112°; C6-C7-N8-C9 -174°,0.023
4,C1-C2-C3-O4 1°; C2-C3-O4-C5 159°; C3-O4-C5-C6 -81°; O4-C5-C6-C7 -9°; C6-C7-N8-C9 180°,0.043
5,C1-C2-C3-O4 1°; C2-C3-O4-C5 165°; C3-O4-C5-C6 -80°; O4-C5-C6-C7 -109°; C6-C7-N8-C9 179°,0.056

**C=C[C@H](OC/C=C\NC(C)=O)N(C)C**

conformer,shape,energy above the lowest (eV)
1,C1-C2-C3-O4 2°; C2-C3-O4-C5 175°; C3-O4-C5-C6 -60°; O4-C5-C6-C7 101°; C6-C7-N8-C9 170°; hydrogen bond N8-H···N12 2.10 Å,0.000
2,C1-C2-C3-O4 6°; C2-C3-O4-C5 84°; C3-O4-C5-C6 80°; O4-C5-C6-C7 51°; C6-C7-N8-C9 177°; hydrogen bond N8-H···O4 2.14 Å,0.067
3,C1-C2-C3-O4 -112°; C2-C3-O4-C5 78°; C3-O4-C5-C6 179°; O4-C5-C6-C7 3°; C6-C7-N8-C9 -179°; hydrogen bond N8-H···O4 1.96 Å,0.104
4,C1-C2-C3-O4 -129°; C2-C3-O4-C5 69°; C3-O4-C5-C6 167°; O4-C5-C6-C7 -26°; C6-C7-N8-C9 -179°; hydrogen bond N8-H···O4 1.98 Å,0.127
5,C1-C2-C3-O4 -102°; C2-C3-O4-C5 -59°; C3-O4-C5-C6 -161°; O4-C5-C6-C7 -3°; C6-C7-N8-C9 -179°; hydrogen bond N8-H···O4 1.98 Å,0.150

**C=C[C@H](OC/C=C\NC(C)=O)c1ccc(F)cc1**

conformer,shape,energy above the lowest (eV)
1,C1-C2-C3-O4 4°; C2-C3-O4-C5 172°; C3-O4-C5-C6 -66°; O4-C5-C6-C7 -31°; C6-C7-N8-C9 178°; hydrogen bond N8-H···O4 2.07 Å,0.000
2,C1-C2-C3-O4 -117°; C2-C3-O4-C5 171°; C3-O4-C5-C6 -67°; O4-C5-C6-C7 -30°; C6-C7-N8-C9 177°; hydrogen bond N8-H···O4 2.06 Å,0.008
3,C1-C2-C3-O4 -123°; C2-C3-O4-C5 68°; C3-O4-C5-C6 175°; O4-C5-C6-C7 -18°; C6-C7-N8-C9 180°; hydrogen bond N8-H···O4 1.99 Å,0.059
4,C1-C2-C3-O4 -1°; C2-C3-O4-C5 161°; C3-O4-C5-C6 174°; O4-C5-C6-C7 -58°; C6-C7-N8-C9 -173°; hydrogen bond N8-H···O4 2.24 Å,0.079
5,C1-C2-C3-O4 -120°; C2-C3-O4-C5 70°; C3-O4-C5-C6 176°; O4-C5-C6-C7 -14°; C6-C7-N8-C9 173°; hydrogen bond N8-H···O4 1.99 Å,0.168